Computed vibrations of C[S@@](=O)[N@]1C[C@H]1c1ccc([N+](=O)[O-])cc1, C9H10N2O3S (isolated molecules, harmonic)

Vibrational wavenumbers, cm⁻¹: 30, 49, 54, 58, 124, 134, 183, 206, 214, 271, 284, 337, 366, 418, 425, 450, 508, 531, 541, 630, 637, 670, 708, 712, 770, 785, 853, 868, 873, 896, 935, 955, 975, 986, 1001, 1006, 1034, 1095, 1120, 1132, 1135, 1143, 1168, 1195, 1216, 1259, 1324, 1333, 1345, 1386, 1410, 1453, 1456, 1465, 1488, 1539, 1586, 1654, 1656, 3050, 3120, 3143, 3158, 3169, 3189, 3202, 3226, 3235, 3236
Zero-point energy: 5.069 eV
Entropy at 298.15 K (vibrations below 60 cm^-1 counted as 60): 497.6 J/(mol K)
Rotational constants (GHz): 1.972, 0.201, 0.190